**Molecules in contact (calculated, isolated molecules, best geometry found, against the relaxed molecules far apart, ±0.4 kJ/mol)**

pair                                    binding energy (kJ/mol)  closest contact
C=CNC(C)=O with hydrogen cyanide (C#N)  29.8                     O···H 1.97 Å